# Bond strengths, calculated (isolated molecules, 298.15 K, some bonds left out, ±0.5 kcal/mol)

## CSC1CCCC(CO)O1

bond: radicals formed; bond dissociation enthalpy (kcal/mol)
- C-S: C[S] + OCC1CCC[CH]O1; 72.0
- C-S: [CH3] + OCC1CCCC([S])O1; 75.1
- C-C: CSC1CCC[CH]O1 + [CH2]O; 87.5
- C-H: CS[C]1CCCC(CO)O1 + [H]; 92.7
- C-H: [CH2]SC1CCCC(CO)O1 + [H]; 94.7
- C-H: CSC1CCCC([CH]O)O1 + [H]; 96.4
- C-O: [CH2]C1CCCC(SC)O1 + [OH]; 96.6
- C-H: CSC1CCC[C](CO)O1 + [H]; 96.9
- C-H: CSC1[CH]CCC(CO)O1 + [H]; 99.1
- C-H: CSC1C[CH]CC(CO)O1 + [H]; 99.2
- C-H: CSC1CC[CH]C(CO)O1 + [H]; 100.4
- O-H: CSC1CCCC(C[O])O1 + [H]; 107.0

## CSC1CCCC(F)O1

- C-S: C[S] + FC1CCC[CH]O1; 72.0
- C-S: [CH3] + FC1CCCC([S])O1; 75.0
- C-H: CS[C]1CCCC(F)O1 + [H]; 92.7
- C-H: [CH2]SC1CCCC(F)O1 + [H]; 95.0
- C-H: CSC1CCC[C](F)O1 + [H]; 99.0
- C-H: CSC1C[CH]CC(F)O1 + [H]; 99.6
- C-H: CSC1[CH]CCC(F)O1 + [H]; 100.7
- C-H: CSC1CC[CH]C(F)O1 + [H]; 100.8
- C-F: CSC1CCC[CH]O1 + [F]; 118.0

## CSC1CCCC(N(C)C)O1

- C-S: C[S] + CN(C)C1CCC[CH]O1; 71.6
- C-S: [CH3] + CN(C)C1CCCC([S])O1; 74.8
- C-N: C[N]C1CCCC(SC)O1 + [CH3]; 80.1
- C-N: CSC1CCC[CH]O1 + C[N]C; 82.0
- C-H: CS[C]1CCCC(N(C)C)O1 + [H]; 91.8
- C-H: [CH2]SC1CCCC(N(C)C)O1 + [H]; 94.1
- C-H: CSC1CCC[C](N(C)C)O1 + [H]; 94.1
- C-H: [CH2]N(C)C1CCCC(SC)O1 + [H]; 94.4
- C-H: CSC1C[CH]CC(N(C)C)O1 + [H]; 99.2
- C-H: CSC1CC[CH]C(N(C)C)O1 + [H]; 100.5

## CSC1CCCC(S(C)(=O)=O)O1

- C-S: CSC1CCC[CH]O1 + C[S](=O)=O; 68.6
- C-S: CSC1CCCC([S](=O)=O)O1 + [CH3]; 70.7
- C-S: C[S] + CS(=O)(=O)C1CCC[CH]O1; 72.5
- C-S: [CH3] + CS(=O)(=O)C1CCCC([S])O1; 75.0
- C-H: CS[C]1CCCC(S(C)(=O)=O)O1 + [H]; 93.6
- C-H: [CH2]SC1CCCC(S(C)(=O)=O)O1 + [H]; 94.4
- C-H: CSC1CCC[C](S(C)(=O)=O)O1 + [H]; 95.2
- C-H: CSC1[CH]CCC(S(C)(=O)=O)O1 + [H]; 99.2
- C-H: CSC1C[CH]CC(S(C)(=O)=O)O1 + [H]; 99.4
- C-H: [CH2]S(=O)(=O)C1CCCC(SC)O1 + [H]; 104.4